Calculated positions (nm) and forces (kJ/mol/nm, ±9), one bond to hydrogen stretched or pressed. Atoms in the order of the SMILES, hydrogens last

| molecule | bond | relaxed length (nm) | length (nm) | force on H, away from its neighbour (kJ/mol/nm) | energy above the relaxed shape (kJ/mol) |
| --- | --- | --- | --- | --- | --- |
| C/N=C(/CCl)CC(C)(C)C | C4–H14 | 0.1084 | 0.0953 | 6333 | 36.1 |

**C/N=C(/CCl)CC(C)(C)C**

26
positions, forces
C 0.0880 -0.0404 0.2657 -5 12 -11
N -0.0505 -0.0536 0.2254 -53 -10 -19
C -0.0951 0.0024 0.1199 62 82 -109
C -0.2428 -0.0166 0.0965 2307 3822 -4195
Cl -0.3286 0.1397 0.1172 -17 25 1
C -0.0206 0.0875 0.0197 29 1 25
C 0.0419 0.0126 -0.1001 10 -15 -2
C -0.0638 -0.0645 -0.1789 23 -3 -21
C 0.1047 0.1177 -0.1914 -5 14 2
C 0.1500 -0.0850 -0.0544 -10 2 2
H 0.1361 -0.1377 0.2568 7 -7 2
H 0.0893 -0.0135 0.3711 2 3 10
H 0.1465 0.0324 0.2095 -11 -9 4
H -0.2777 -0.0770 0.1615 -2364 -3966 4335
H -0.2658 -0.0498 -0.0042 49 50 -29
H 0.0584 0.1434 0.0700 1 2 -4
H -0.0908 0.1614 -0.0193 -4 2 -1
H -0.1460 0.0005 -0.2094 -6 2 2
H -0.1045 -0.1474 -0.1208 -6 -4 1
H -0.0192 -0.1067 -0.2691 -8 4 11
H 0.0293 0.1870 -0.2289 3 -2 4
H 0.1804 0.1755 -0.1380 -5 -5 -3
H 0.1527 0.0702 -0.2771 1 -2 -2
H 0.1933 -0.1357 -0.1407 -1 1 3
H 0.1091 -0.1610 0.0122 5 1 0
H 0.2305 -0.0332 -0.0021 -1 -3 -3